Conformers of N[C@@](O)(CCc1ccccc1)[C@@H]1CO1 (computed, isolated molecules, atoms numbered as in the SMILES, hydrogens last, machine-learned potential, ±0.1 kcal/mol)

{"conformer": "1", "shape": "H15-N1-C2-O3 -51°; N1-C2-O3-H17 -81°; N1-C2-C4-C5 59°; C2-C4-C5-C6 72°; C4-C5-C6-C7 58°; hydrogen bond O3-H···O14 2.08 Å", "energy_above_the_lowest_kcal_per_mol": 0.00}
{"conformer": "2", "shape": "H15-N1-C2-O3 -50°; N1-C2-O3-H17 -73°; N1-C2-C4-C5 -59°; C2-C4-C5-C6 -175°; C4-C5-C6-C7 84°; hydrogen bond O3-H···O14 2.21 Å", "energy_above_the_lowest_kcal_per_mol": 0.00}
{"conformer": "3", "shape": "H15-N1-C2-O3 -54°; N1-C2-O3-H17 -70°; N1-C2-C4-C5 -179°; C2-C4-C5-C6 178°; C4-C5-C6-C7 88°; hydrogen bond O3-H···O14 2.24 Å", "energy_above_the_lowest_kcal_per_mol": 0.02}
{"conformer": "4", "shape": "H15-N1-C2-O3 -77°; N1-C2-O3-H17 -39°; N1-C2-C4-C5 67°; C2-C4-C5-C6 -70°; C4-C5-C6-C7 116°", "energy_above_the_lowest_kcal_per_mol": 1.11}
{"conformer": "5", "shape": "H15-N1-C2-O3 166°; N1-C2-O3-H17 -41°; N1-C2-C4-C5 -67°; C2-C4-C5-C6 70°; C4-C5-C6-C7 65°", "energy_above_the_lowest_kcal_per_mol": 1.81}